**Isomers of C9H14O2, computed (isolated molecules, 298.15 K, from a machine-learned potential, ±0.009 eV)**

| isomer | relative enthalpy (eV) |
| --- | --- |
| C=C(C)[C@H]1CC[C@@H]1C(=O)OC | 0.000 |
| C=C(C)[C@H]1CC[C@H]1C(=O)OC | 0.033 |